Bonds broken and formed, calculated (isolated molecules, 298.15 K, bond dissociation enthalpies in kJ/mol, ±2 kJ/mol):

COCC[N+](C)(C)[O-] + Br → COCBr + C[N+](C)(C)[O-]
Broken: C-C in COCC[N+](C)(C)[O-] 369.0, Br-H in Br 364.7
Formed: C-Br in COCBr 290.0, C-H in C[N+](C)(C)[O-] 424.2
ΔH = 733.7 - 714.2 = 19.5 kJ/mol

C[N+](C)([O-])CCBr + CCl → CBr + C[N+](C)([O-])CCCl
Broken: Br-C in C[N+](C)([O-])CCBr 292.5, C-Cl in CCl 349.7
Formed: Br-C in CBr 293.5, C-Cl in C[N+](C)([O-])CCCl 350.8
ΔH = 642.2 - 644.3 = -2.1 kJ/mol

C[N+](C)([O-])CCC(F)F + ClCl → C[N+](C)([O-])CC(Cl)C(F)F + Cl
Broken: C-H in C[N+](C)([O-])CCC(F)F 423.1, Cl-Cl in ClCl 242.0
Formed: C-Cl in C[N+](C)([O-])CC(Cl)C(F)F 341.6, H-Cl in Cl 431.1
ΔH = 665.1 - 772.7 = -107.6 kJ/mol

C[N+](C)([O-])CCCCO + Cl → C[N+](C)([O-])CCCCl + CO
Broken: C-C in C[N+](C)([O-])CCCCO 383.5, Cl-H in Cl 431.1
Formed: C-Cl in C[N+](C)([O-])CCCCl 356.9, C-H in CO 401.6
ΔH = 814.6 - 758.5 = 56.1 kJ/mol